Bonds broken and formed (computed, isolated molecules, 298.15 K, bond dissociation enthalpies in kJ/mol, ±1.9 kJ/mol)

CCC=C=CCF + O → OC=C=CCF + CC: ΔH 54.1 kJ/mol
  broken: C-C in CCC=C=CCF 333.1, O-H in O 496.4
  formed: C-O in OC=C=CCF 352.6, C-H in CC 422.8